Calculated enthalpies of isomers (isolated molecules, 298.15 K, ±0.3 kcal/mol)

C10H15F2NOS

isomer,enthalpy above the lowest of these (kcal/mol)
O/N=C(/C(F)F)[C@H]1CC[C@H]2CCSC[C@H]21,2.9
O/N=C(/C(F)F)[C@H]1CC[C@@H]2CCSC[C@H]21,2.2
O/N=C(/C(F)F)[C@H]1CC[C@@H]2CCSC[C@@H]21,0.9
O/N=C(/C(F)F)[C@H]1CC[C@H]2CCSC[C@@H]21,0.0

C14H21N5OS

isomer,enthalpy above the lowest of these (kcal/mol)
N#C[C@H]1CC[C@H](NO)[C@@H]2[C@H]1[C@H](S)CN2CNc1cc[nH]c1,3.0
N#C[C@H]1CC[C@@H](NO)[C@@H]2[C@H]1[C@H](S)CN2CNc1cc[nH]c1,0.9
N#C[C@H]1CC[C@H](NO)[C@@H]2[C@H]1[C@@H](S)CN2CNc1cc[nH]c1,0.5
N#C[C@H]1CC[C@H](NO)[C@@H]2[C@@H]1[C@@H](S)CN2CNc1cc[nH]c1,0.0